# Calculated dissociation curves (isolated molecules, molecules kept rigid in the shapes that they have in contact, zero with the same shapes far apart, ±0.1 kcal/mol)

## C1=NNCC1 and hydrogen fluoride, F, N···H

{"distance_angstrom": 1.31, "energy_kcal_per_mol": -2.9}
{"distance_angstrom": 1.51, "energy_kcal_per_mol": -10.6}
{"distance_angstrom": 1.71, "energy_kcal_per_mol": -12.2}
{"distance_angstrom": 1.91, "energy_kcal_per_mol": -11.4}
{"distance_angstrom": 2.11, "energy_kcal_per_mol": -9.8}
{"distance_angstrom": 2.41, "energy_kcal_per_mol": -7.3}
{"distance_angstrom": 2.71, "energy_kcal_per_mol": -5.3}
{"distance_angstrom": 3.21, "energy_kcal_per_mol": -3.2}
{"distance_angstrom": 3.71, "energy_kcal_per_mol": -2.0}
{"distance_angstrom": 4.71, "energy_kcal_per_mol": -1.0}
{"distance_angstrom": 5.71, "energy_kcal_per_mol": -0.5}
{"distance_angstrom": 7.71, "energy_kcal_per_mol": -0.2}

## CP(C)CP and aniline, Nc1ccccc1, P···C

{"distance_angstrom": 3.08, "energy_kcal_per_mol": -4.4}
{"distance_angstrom": 3.28, "energy_kcal_per_mol": -7.1}
{"distance_angstrom": 3.48, "energy_kcal_per_mol": -7.7}
{"distance_angstrom": 3.68, "energy_kcal_per_mol": -7.3}
{"distance_angstrom": 3.88, "energy_kcal_per_mol": -6.5}
{"distance_angstrom": 4.18, "energy_kcal_per_mol": -5.2}
{"distance_angstrom": 4.48, "energy_kcal_per_mol": -3.9}
{"distance_angstrom": 4.98, "energy_kcal_per_mol": -2.4}
{"distance_angstrom": 5.48, "energy_kcal_per_mol": -1.5}
{"distance_angstrom": 6.48, "energy_kcal_per_mol": -0.6}
{"distance_angstrom": 7.48, "energy_kcal_per_mol": -0.3}
{"distance_angstrom": 9.48, "energy_kcal_per_mol": -0.1}

## CSN1CC1 and OC=O, N···H

{"distance_angstrom": 1.31, "energy_kcal_per_mol": -3.5}
{"distance_angstrom": 1.51, "energy_kcal_per_mol": -12.4}
{"distance_angstrom": 1.71, "energy_kcal_per_mol": -14.2}
{"distance_angstrom": 1.91, "energy_kcal_per_mol": -13.3}
{"distance_angstrom": 2.11, "energy_kcal_per_mol": -11.4}
{"distance_angstrom": 2.41, "energy_kcal_per_mol": -8.4}
{"distance_angstrom": 2.71, "energy_kcal_per_mol": -6.0}
{"distance_angstrom": 3.21, "energy_kcal_per_mol": -3.4}
{"distance_angstrom": 3.71, "energy_kcal_per_mol": -2.0}
{"distance_angstrom": 4.71, "energy_kcal_per_mol": -0.8}
{"distance_angstrom": 5.71, "energy_kcal_per_mol": -0.3}
{"distance_angstrom": 7.71, "energy_kcal_per_mol": -0.1}

## ammonia, N and cyclopentadiene, C1=CCC=C1, N···C

{"distance_angstrom": 2.97, "energy_kcal_per_mol": -1.2}
{"distance_angstrom": 3.17, "energy_kcal_per_mol": -2.7}
{"distance_angstrom": 3.37, "energy_kcal_per_mol": -3.0}
{"distance_angstrom": 3.57, "energy_kcal_per_mol": -2.8}
{"distance_angstrom": 3.77, "energy_kcal_per_mol": -2.5}
{"distance_angstrom": 4.07, "energy_kcal_per_mol": -1.8}
{"distance_angstrom": 4.37, "energy_kcal_per_mol": -1.3}
{"distance_angstrom": 4.87, "energy_kcal_per_mol": -0.8}
{"distance_angstrom": 5.37, "energy_kcal_per_mol": -0.4}
{"distance_angstrom": 6.37, "energy_kcal_per_mol": -0.2}
{"distance_angstrom": 7.37, "energy_kcal_per_mol": -0.1}
{"distance_angstrom": 9.37, "energy_kcal_per_mol": 0.0}

## CC(=O)CC=O and trimethylamine, CN(C)C, C···N

{"distance_angstrom": 2.54, "energy_kcal_per_mol": -4.4}
{"distance_angstrom": 2.74, "energy_kcal_per_mol": -7.3}
{"distance_angstrom": 2.94, "energy_kcal_per_mol": -8.0}
{"distance_angstrom": 3.14, "energy_kcal_per_mol": -7.6}
{"distance_angstrom": 3.34, "energy_kcal_per_mol": -6.7}
{"distance_angstrom": 3.64, "energy_kcal_per_mol": -5.3}
{"distance_angstrom": 3.94, "energy_kcal_per_mol": -4.1}
{"distance_angstrom": 4.44, "energy_kcal_per_mol": -2.6}
{"distance_angstrom": 4.94, "energy_kcal_per_mol": -1.6}
{"distance_angstrom": 5.94, "energy_kcal_per_mol": -0.7}
{"distance_angstrom": 6.94, "energy_kcal_per_mol": -0.3}
{"distance_angstrom": 8.94, "energy_kcal_per_mol": -0.1}

## furan, c1ccoc1 and hydrogen cyanide, C#N, C···C

{"distance_angstrom": 3.04, "energy_kcal_per_mol": -1.9}
{"distance_angstrom": 3.24, "energy_kcal_per_mol": -3.4}
{"distance_angstrom": 3.44, "energy_kcal_per_mol": -3.7}
{"distance_angstrom": 3.64, "energy_kcal_per_mol": -3.5}
{"distance_angstrom": 3.84, "energy_kcal_per_mol": -3.1}
{"distance_angstrom": 4.14, "energy_kcal_per_mol": -2.4}
{"distance_angstrom": 4.44, "energy_kcal_per_mol": -1.9}
{"distance_angstrom": 4.94, "energy_kcal_per_mol": -1.2}
{"distance_angstrom": 5.44, "energy_kcal_per_mol": -0.8}
{"distance_angstrom": 6.44, "energy_kcal_per_mol": -0.3}
{"distance_angstrom": 7.44, "energy_kcal_per_mol": -0.2}
{"distance_angstrom": 9.44, "energy_kcal_per_mol": -0.1}